Computed electron affinities of radicals (isolated molecules, 298.15 K, from a machine-learned potential, ±0.5 kcal/mol)

radical,anion,electron affinity (kcal/mol)
C=C(C)C(C[NH])CC(=O)OC,C=C(C)C(C[NH-])CC(=O)OC,26.3
C=C(C)C([CH]C(=O)OC)CN,C=C(C)C([CH-]C(=O)OC)CN,45.8
C=CO[C](C=CCOC)C(N)=O,C=CO[C-](C=CCOC)C(N)=O,41.9
C=COC(C=CCOC)C([NH])=O,C=COC(C=CCOC)C([NH-])=O,75.8
CC12C[N]CCC1C2,CC12C[N-]CCC1C2,19.9
[O]OCc1ccc(Cl)cc1,[O-]OCc1ccc(Cl)cc1,39.7
O=C[C]1CCC1CO,O=C[C-]1CCC1CO,51.8
[O]CC1CCC1C=O,O=CC1CCC1C[O-],51.6